Conformers (computed, gas phase, atoms numbered as in the SMILES, hydrogens last, machine-learned potential, ±0.1 kcal/mol):

**CO[C@@H]1N[C@H]([N+](=O)[O-])CC[C@@H]1C(F)(F)NO**

conformer: shape | ΔE (kcal/mol)
1: C1-O2-C3-N4 -76°; N4-C5-N6-O7 46°; C10-C11-C12-F13 -175°; C11-C12-N15-O16 -172°; C12-N15-O16-H29 -112°; O2 on C3 axial; N6 on C5 axial; C12 on C11 equatorial; hydrogen bond N15-H···O2 2.09 Å | 0.00
2: C1-O2-C3-N4 -79°; N4-C5-N6-O7 46°; C10-C11-C12-F13 62°; C11-C12-N15-O16 -82°; C12-N15-O16-H29 89°; O2 on C3 axial; N6 on C5 axial; C12 on C11 equatorial; hydrogen bond O16-H···O2 1.93 Å | 2.91
3: C1-O2-C3-N4 -81°; N4-C5-N6-O7 -137°; C10-C11-C12-F13 72°; C11-C12-N15-O16 -64°; C12-N15-O16-H29 -56°; O2 on C3 axial; N6 on C5 axial; C12 on C11 equatorial | 3.55
4: C1-O2-C3-N4 -79°; N4-C5-N6-O7 47°; C10-C11-C12-F13 -51°; C11-C12-N15-O16 45°; C12-N15-O16-H29 115°; O2 on C3 axial; N6 on C5 axial; C12 on C11 equatorial | 3.95
5: C1-O2-C3-N4 -80°; N4-C5-N6-O7 45°; C10-C11-C12-F13 -30°; C11-C12-N15-O16 -62°; C12-N15-O16-H29 129°; O2 on C3 axial; N6 on C5 axial; C12 on C11 equatorial | 4.90

**CO[C@@H]1N[C@H]([N+](=O)[O-])CC[C@H]1C(F)(F)NO**

1: C1-O2-C3-N4 -70°; N4-C5-N6-O7 -38°; C10-C11-C12-F13 -42°; C11-C12-N15-O16 -171°; C12-N15-O16-H29 -110°; O2 on C3 equatorial; N6 on C5 equatorial; C12 on C11 equatorial; hydrogen bond N15-H···O2 2.06 Å | 0.00
2: C1-O2-C3-N4 -68°; N4-C5-N6-O7 144°; C10-C11-C12-F13 -41°; C11-C12-N15-O16 55°; C12-N15-O16-H29 111°; O2 on C3 equatorial; N6 on C5 equatorial; C12 on C11 equatorial; hydrogen bond N15-H···O2 2.12 Å | 0.96
3: C1-O2-C3-N4 -79°; N4-C5-N6-O7 -155°; C10-C11-C12-F13 68°; C11-C12-N15-O16 176°; C12-N15-O16-H29 110° | 1.36
4: C1-O2-C3-N4 -158°; N4-C5-N6-O7 32°; C10-C11-C12-F13 69°; C11-C12-N15-O16 176°; C12-N15-O16-H29 111° | 3.14
5: C1-O2-C3-N4 -67°; N4-C5-N6-O7 144°; C10-C11-C12-F13 -59°; C11-C12-N15-O16 -82°; C12-N15-O16-H29 95°; O2 on C3 equatorial; N6 on C5 equatorial; C12 on C11 equatorial; hydrogen bond O16-H···O2 1.91 Å | 3.37

**CO[C@@H]1N[C@@H]([Si](C)(C)C)[C@H](O[C@H](O)F)CS1**

1: C1-O2-C3-N4 -63°; N4-C5-Si6-C7 -48°; C5-C10-O11-C12 140°; C10-O11-C12-O13 -173°; O11-C12-O13-H34 -44°; O2 on C3 axial; Si6 on C5 equatorial; O11 on C10 equatorial | 0.00
2: C1-O2-C3-N4 -63°; N4-C5-Si6-C7 -172°; C5-C10-O11-C12 140°; C10-O11-C12-O13 53°; O11-C12-O13-H34 -171°; O2 on C3 axial; Si6 on C5 equatorial; O11 on C10 equatorial | 0.57
3: C1-O2-C3-N4 -168°; N4-C5-Si6-C7 -53°; C5-C10-O11-C12 141°; C10-O11-C12-O13 53°; O11-C12-O13-H34 -171°; O2 on C3 axial; Si6 on C5 equatorial; O11 on C10 equatorial | 0.72
4: C1-O2-C3-N4 -63°; N4-C5-Si6-C7 70°; C5-C10-O11-C12 154°; C10-O11-C12-O13 -75°; O11-C12-O13-H34 -55°; O2 on C3 axial; Si6 on C5 equatorial; O11 on C10 equatorial | 1.71
5: C1-O2-C3-N4 -167°; N4-C5-Si6-C7 -47°; C5-C10-O11-C12 154°; C10-O11-C12-O13 -75°; O11-C12-O13-H34 -54°; O2 on C3 axial; Si6 on C5 equatorial; O11 on C10 equatorial | 1.79